## Heats of reaction (computed, isolated molecules, 298.15 K, ±0.6 kcal/mol)

reaction: type; heat of reaction (kcal/mol)
- NC(=O)CC=NCC=O + CO (methanol) = COC(O)CN=CCC(N)=O: addition of methanol to the carbonyl group; -15.4
- NC(=O)CC=NCC=O + [H][H] (hydrogen) = NC(=O)CC=NCCO: hydrogenation of the C=O bond; -18.9
- NC(=O)CC=NCC=O + ClCl (chlorine) = NC(=O)CC=NC(Cl)C=O + Cl (hydrogen chloride): chlorination of a saturated carbon; -25.6
- NC(=O)CC=NCC=O + C#N (hydrogen cyanide) = N#CC(O)CN=CCC(N)=O: addition of hydrogen cyanide to the carbonyl group; -14.4
- OCc1cc(O)n[nH]1 = O=Cc1cc(O)n[nH]1 + [H][H] (hydrogen): loss of hydrogen from the alcohol; 14.6
- OCc1cc(O)n[nH]1 + O[N+](=O)[O-] (nitric acid) = O=[N+]([O-])c1c(O)n[nH]c1CO + O (water): nitration of the aromatic ring with nitric acid; -32.0
- OCc1cc(O)n[nH]1 + C (methane) = CO (methanol) + Cc1cc(O)n[nH]1: exchange of groups with methane; 4.4
- OCc1cc(O)n[nH]1 + ClCl (chlorine) = OCc1[nH]nc(O)c1Cl + Cl (hydrogen chloride): chlorination of the aromatic ring; -25.4